Geometry, calculated (isolated molecules, Å, at the energy minimum):

CCOc1cc(/N=N/[C@H]2CCC[C@H](C(N)=O)S2)n(C)c1O, C13H20N4O3S

Rotational constants (GHz): 0.580, 0.115, 0.106

41
C13H20N4O3S
C 0.0206 0.0883 5.4136
C -0.5199 1.4686 5.1093
O -1.7876 1.4185 4.4561
C -1.7508 1.0261 3.1527
C -0.7044 0.9003 2.2307
C -1.2829 0.4902 1.0295
N -0.7713 0.1917 -0.2011
N 0.4793 0.3362 -0.3140
C 0.9332 -0.0045 -1.6521
C 1.7614 1.1310 -2.2275
C 2.3018 0.8088 -3.6169
C 3.2216 -0.4064 -3.6355
C 2.5269 -1.6751 -3.1503
C 1.4671 -2.1443 -4.1573
N 0.4306 -2.8479 -3.6510
O 1.6032 -1.9279 -5.3477
S 1.9375 -1.5148 -1.4398
N -2.6511 0.3713 1.2168
C -3.6392 -0.0202 0.2323
C -2.9257 0.6919 2.4946
O -4.1964 0.6655 2.9445
H -0.6763 -0.4583 6.0461
H 0.9721 0.1722 5.9379
H 0.1822 -0.4814 4.5009
H -0.7023 2.0254 6.0249
H 0.1771 2.0437 4.4959
H 0.3491 1.0603 2.3721
H 0.0792 -0.2367 -2.2955
H 1.1222 2.0159 -2.2728
H 2.5766 1.3470 -1.5344
H 2.8455 1.6737 -3.9980
H 1.4702 0.6352 -4.3044
H 3.5729 -0.5819 -4.6509
H 4.0875 -0.2277 -2.9964
H 3.2563 -2.4874 -3.0964
H -0.2674 -3.1862 -4.2866
H 0.3131 -2.9317 -2.6571
H -4.3524 0.7862 0.0777
H -3.1162 -0.2337 -0.6926
H -4.1714 -0.9058 0.5717
H -4.1720 0.9239 3.8713

CCOc1cc(/N=N/[C@H]2CCC[C@@H](C(N)=O)S2)n(C)c1O, C13H20N4O3S

Rotational constants (GHz): 0.555, 0.100, 0.095

41
C13H20N4O3S
C -6.0117 -1.9054 -1.9781
C -4.6360 -1.5409 -1.4835
O -4.7817 -0.9061 -0.2174
C -3.6115 -0.4905 0.3375
C -2.2804 -0.6150 -0.0763
C -1.5044 0.0167 0.8963
N -0.1619 0.2258 1.0315
N 0.5541 -0.2703 0.1158
C 1.9647 -0.0013 0.3392
C 2.7465 -1.3039 0.3309
C 4.2467 -1.0909 0.5055
C 4.8676 -0.2322 -0.5898
C 4.2431 1.1502 -0.6378
C 4.9431 2.0595 -1.6445
N 4.3456 3.2642 -1.8434
O 5.9861 1.7444 -2.1803
S 2.4680 1.0781 -1.0419
N -2.3473 0.5153 1.8771
C -1.9642 1.2234 3.0816
C -3.6122 0.2054 1.5384
O -4.6382 0.5764 2.3310
H -6.5001 -2.5854 -1.2833
H -6.6268 -1.0144 -2.0846
H -5.9389 -2.3941 -2.9482
H -4.0073 -2.4279 -1.3692
H -4.1349 -0.8546 -2.1710
H -1.8877 -1.0831 -0.9603
H 2.1051 0.5421 1.2786
H 2.5387 -1.8213 -0.6071
H 2.3624 -1.9250 1.1437
H 4.4320 -0.6220 1.4770
H 4.7435 -2.0612 0.5296
H 4.7450 -0.7063 -1.5647
H 5.9387 -0.1192 -0.4223
H 4.3334 1.6304 0.3424
H 3.4054 3.4189 -1.5268
H 4.7195 3.8504 -2.5673
H -2.1654 0.6128 3.9593
H -2.5279 2.1499 3.1560
H -0.9035 1.4359 3.0171
H -5.4474 0.2709 1.9094

CCOc1cc(NC(=O)[C@H]2CCCC[C@@H]2NN)cnc1F, C14H21FN4O2

Rotational constants (GHz): 0.665, 0.134, 0.116

42
C14H21FN4O2
C -5.5772 -0.1224 -1.5358
C -5.8271 0.8138 -0.3754
O -4.6090 1.2313 0.2644
C -3.7502 0.2772 0.7033
C -2.3961 0.4780 0.5103
C -1.4652 -0.4433 0.9989
N -0.1125 -0.1576 0.7771
C 0.9622 -0.9243 1.1066
O 0.8780 -2.0113 1.6501
C 2.3352 -0.3080 0.7800
C 3.3708 -1.4364 0.7924
C 4.7847 -0.9449 0.5283
C 4.8515 -0.2127 -0.8026
C 3.8588 0.9400 -0.8029
C 2.4190 0.4983 -0.5292
N 1.5074 1.6562 -0.4905
N 1.3010 2.3106 -1.7397
C -1.9439 -1.5707 1.6639
N -3.2576 -1.7621 1.8528
C -4.1011 -0.8798 1.4091
F -5.3988 -1.1195 1.6546
H -4.9011 0.3319 -2.2583
H -5.1490 -1.0659 -1.2011
H -6.5211 -0.3418 -2.0331
H -6.2624 1.7483 -0.7194
H -6.4963 0.3662 0.3552
H -2.0782 1.3652 -0.0218
H 0.1232 0.7177 0.3093
H 2.5637 0.3816 1.6044
H 3.0921 -2.1655 0.0261
H 3.3039 -1.9587 1.7431
H 5.0978 -0.2682 1.3293
H 5.4747 -1.7889 0.5385
H 4.6080 -0.9066 -1.6123
H 5.8570 0.1627 -0.9953
H 3.9074 1.4764 -1.7531
H 4.1415 1.6538 -0.0208
H 2.0685 -0.1397 -1.3478
H 1.8895 2.3542 0.1371
H 2.1405 2.2840 -2.3092
H 0.5836 1.7987 -2.2354
H -1.2733 -2.3180 2.0490

CCOc1cc(NCF)ccc1NC, C10H15FN2O

Rotational constants (GHz): 0.798, 0.479, 0.307

29
C10H15FN2O
C -1.8053 2.8861 1.8856
C -1.4351 1.9692 0.7472
O -0.4939 1.0301 1.2466
C -0.0345 0.0794 0.3813
C -0.4043 -0.0036 -0.9514
C 0.1303 -1.0129 -1.7617
N -0.2611 -1.1608 -3.1107
C -1.2840 -0.3901 -3.6639
F -0.9489 0.9757 -3.8172
C 1.0493 -1.8986 -1.2231
C 1.4403 -1.7881 0.1109
C 0.8960 -0.8165 0.9421
N 1.1971 -0.7042 2.2936
C 2.4148 -1.3029 2.7900
H -2.5302 3.6242 1.5461
H -0.9263 3.4097 2.2557
H -2.2435 2.3194 2.7045
H -2.3127 1.4377 0.3703
H -0.9923 2.5291 -0.0805
H -1.0687 0.7305 -1.3776
H 0.4902 -1.3885 -3.7386
H -1.5211 -0.7501 -4.6605
H -2.1626 -0.4065 -3.0227
H 1.4570 -2.6890 -1.8388
H 2.1617 -2.4877 0.5067
H 0.9928 0.2115 2.6559
H 2.3334 -2.3897 2.7869
H 3.2983 -1.0261 2.2040
H 2.5634 -0.9873 3.8193

CCOc1cc(NN)cnc1O[C@H](CCO)OC, C11H19N3O4

Rotational constants (GHz): 0.567, 0.226, 0.175

37
C11H19N3O4
C -0.4982 2.8705 -3.3333
C -0.6864 1.4002 -3.0590
O -0.3367 1.1755 -1.6986
C -0.4317 -0.0957 -1.2508
C -0.8429 -1.1792 -1.9959
C -0.8821 -2.4440 -1.3877
N -1.2102 -3.5897 -2.1371
N -2.2126 -3.3716 -3.1178
C -0.5182 -2.5484 -0.0619
N -0.1102 -1.4915 0.6689
C -0.0659 -0.3137 0.1005
O 0.3263 0.7804 0.7914
C 0.9106 0.5679 2.0770
C -0.1433 0.5610 3.1583
C 0.4481 0.3929 4.5490
O 1.1063 1.5545 5.0182
O 1.7814 1.6318 2.3009
C 2.8935 1.6344 1.4184
H 0.5365 3.1598 -3.1634
H -1.1354 3.4636 -2.6813
H -0.7564 3.0890 -4.3682
H -0.0462 0.7929 -3.7044
H -1.7236 1.0970 -3.2240
H -1.1362 -1.0883 -3.0287
H -1.4130 -4.3712 -1.5288
H -3.1392 -3.5160 -2.7316
H -2.0663 -4.0355 -3.8632
H -0.5425 -3.5024 0.4502
H 1.4597 -0.3788 2.0498
H -0.8180 -0.2674 2.9424
H -0.7060 1.4937 3.1024
H -0.3480 0.1839 5.2610
H 1.1282 -0.4677 4.5563
H 1.6332 1.8816 4.2824
H 3.4312 0.6847 1.4780
H 3.5451 2.4414 1.7375
H 2.5691 1.8045 0.3931

CCOc1cc(NN)nc(C(=O)O[C@H]2C[C@@]2(N(C)C)S(N)(=O)=O)c1, C13H21N5O5S

Rotational constants (GHz): 0.438, 0.123, 0.109

45
C13H21N5O5S
C -5.5624 3.6551 1.8100
C -4.5433 2.6221 2.2166
O -3.4672 2.6997 1.2836
C -2.4484 1.8372 1.4360
C -2.3499 0.8999 2.4437
C -1.2174 0.0602 2.4579
N -1.1317 -0.9041 3.4472
N 0.1073 -1.5208 3.7158
N -0.2400 0.1203 1.5672
C -0.3629 1.0567 0.6011
C 0.7197 1.1382 -0.4272
O 0.6353 1.7602 -1.4512
O 1.8126 0.4392 -0.0529
C 2.7308 0.1877 -1.0886
C 3.7351 -0.8735 -0.7935
C 2.6167 -1.1463 -1.7677
N 2.9333 -1.1829 -3.1450
C 1.8619 -0.7602 -4.0375
C 3.6196 -2.3813 -3.6064
S 1.2362 -2.1787 -1.2319
N 1.3744 -2.2970 0.3944
O 1.4548 -3.4941 -1.7529
O 0.0455 -1.4603 -1.5766
C -1.4196 1.9226 0.4819
H -5.1262 4.6510 1.8349
H -5.9211 3.4574 0.8025
H -6.4092 3.6279 2.4934
H -4.9680 1.6159 2.1926
H -4.1628 2.8151 3.2225
H -3.1077 0.7834 3.2029
H -1.6101 -0.6645 4.2987
H 0.1682 -2.3505 3.1406
H 0.8495 -0.9003 3.4071
H 2.9823 1.0360 -1.7051
H 4.7169 -0.7601 -1.2267
H 3.6697 -1.3463 0.1735
H 2.2934 -0.5510 -5.0155
H 1.0834 -1.5216 -4.1545
H 1.4011 0.1452 -3.6474
H 4.3960 -2.6502 -2.8925
H 2.9492 -3.2355 -3.7273
H 4.0897 -2.1585 -4.5638
H 1.1909 -3.2493 0.6775
H 0.8372 -1.5812 0.8869
H -1.4630 2.6371 -0.3245